## Enthalpies of isomers (calculated, gas phase, 298.15 K)

### C10H21NOSi (±2 kJ/mol)

| isomer | ΔH relative to the lowest isomer listed (kJ/mol) |
| --- | --- |
| CC(C)(C)C[C@@](O)(C#N)[Si](C)(C)C | 0.0 |
| CC(C)(C)CC(=O)/N=C\[Si](C)(C)C | 4.5 |
| C=CCCC(=O)N(C)C[Si](C)(C)C | 23.7 |
| CC(=O)C/C=C/N(C)C[Si](C)(C)C | 72.1 |
| C=CO[C@@H](/C=C/[Si](C)(C)C)N(C)C | 155.0 |
| C=C[C@@H](N/C=C\COC)[Si](C)(C)C | 162.1 |

### C9H7NS (±2 kJ/mol)

| isomer | ΔH relative to the lowest isomer listed (kJ/mol) |
| --- | --- |
| c1ccc(-c2cscn2)cc1 | 0.0 |
| c1csc(-c2ccncc2)c1 | 25.0 |
| c1cncc(-c2cccs2)c1 | 27.4 |
| C=Cc1ccc(S)c(C#N)c1 | 66.8 |
| N#Cc1cccc(/C=C/S)c1 | 67.3 |
| c1snc2cc3c(cc12)CC3 | 112.1 |
| c1cc2csnc2c2c1CC2 | 118.2 |
| N#CC1=C[C@@H](c2cccs2)C1 | 183.6 |
| C#CCc1ccc(CC#N)s1 | 220.8 |
| C#CCC(=S)c1ccncc1 | 241.9 |
| N#C[C@H]1[C@@H]2[C@@H](c3cccs3)[C@H]12 | 259.9 |
| C#C/C=C\C=N\c1cccs1 | 283.7 |

### C13H16N2O (±1.1 kJ/mol)

| isomer | ΔH relative to the lowest isomer listed (kJ/mol) |
| --- | --- |
| C#Cc1[nH]ncc1O[C@@H]1CCC[C@H](C=C)C1 | 0.0 |
| C#Cc1[nH]ncc1O[C@@H]1CCC[C@@H](C=C)C1 | 0.6 |

### C13H16N2OS (±1.1 kJ/mol)

| isomer | ΔH relative to the lowest isomer listed (kJ/mol) |
| --- | --- |
| O=C(Nc1cccnc1)[C@@H]1CS[C@H]2CCC[C@H]21 | 0.0 |
| O=C(Nc1cccnc1)[C@@H]1CS[C@@H]2CCC[C@@H]21 | 8.1 |
| O=C(Nc1cccnc1)[C@@H]1CS[C@H]2CCC[C@@H]21 | 32.9 |
| O=C(Nc1cccnc1)[C@@H]1CS[C@@H]2CCC[C@H]21 | 36.2 |

### C6H7NO (±1.5 kJ/mol)

| isomer | ΔH relative to the lowest isomer listed (kJ/mol) |
| --- | --- |
| C=C[C@@H]1O[C@@H]1CC#N | 0.0 |
| C=CC[C@@H]1O[C@@H]1C#N | 18.2 |
| C#C[C@@H]1N[C@H]1C(C)=O | 79.8 |
| C#CC[C@@H]1N[C@H]1C=O | 101.3 |
| C#CCC1=NOCC1 | 143.0 |
| C#C[C@@H]1N[C@H]1[C@H]1CO1 | 208.2 |

### C7H11FO (±0.8 kJ/mol)

| isomer | ΔH relative to the lowest isomer listed (kJ/mol) |
| --- | --- |
| CC/C=C/[C@@H](C=O)CF | 0.0 |
| CC/C=C\[C@@H](C=O)CF | 5.1 |